Geometry (calculated, gas phase, Å, at the energy minimum)

30
C10H12F3N3OS
F 1.3462 -1.0215 -3.1084
F 1.2408 -2.3459 -1.4182
H -0.2781 2.2496 3.1266
C 0.2970 0.1893 -0.7131
F -0.2173 -2.4903 -3.0158
H 1.1142 0.7072 -1.2273
H -0.2473 -1.8487 0.7876
C -1.2941 0.0113 -2.4372
C 2.1684 -0.4583 0.8129
C -0.8120 1.1791 -0.4809
C 0.2557 -1.3925 2.7170
C 0.5079 1.3753 1.3296
N -0.3570 -0.7853 -1.5659
C 0.7450 -0.0779 0.7228
S 0.4884 0.1065 3.7343
N -0.1371 -1.0260 1.3676
N 3.2745 -0.7850 0.9044
O -0.2046 2.1466 0.3407
H -1.6204 0.6738 0.0603
H -2.2321 1.9423 -1.9754
C -1.2613 1.4620 -1.8918
C 0.4911 -1.6456 -2.2701
H 1.2042 -1.9363 2.7639
H 1.4596 1.8715 1.5092
H -0.9807 -0.0341 -3.4783
H -0.5346 -2.0062 3.1423
H -1.3224 1.0107 2.4158
H -2.2873 -0.4224 -2.3564
H -0.5160 2.0618 -2.4131
C -0.2909 1.2889 2.6168
SMILES: N#C[C@@]12NCSC[C@@H]1O[C@H]1CCN(C(F)(F)F)[C@@H]12

30
C10H12F3N3OS
N -1.0036 -0.8534 1.7287
C -0.3166 -0.8162 0.4478
C 1.9132 -1.4035 1.6328
H 1.6539 1.0889 -1.8933
H -0.2748 3.1979 -0.8298
H 1.4473 3.0288 -0.4324
C -1.4356 0.5875 -2.5521
C 0.5358 2.4861 -0.6693
H -0.4333 -2.8526 2.2170
S 1.1341 -1.3773 3.2575
H 2.9279 -1.0295 1.7546
C 0.6746 1.5641 -1.8740
F -1.0285 0.4570 -3.8107
N -0.7208 -3.0435 -0.8898
C -0.5408 -2.0367 -0.3487
H -1.8022 0.6746 -0.1108
C 0.1518 1.5278 0.4419
C 1.1941 -0.5547 0.6055
H 0.5203 2.0636 -2.8262
C -0.7390 0.4838 -0.2503
H 1.9677 -2.4306 1.2671
F -2.3241 -0.3659 -2.2837
O 1.2952 0.8178 0.9217
N -0.3575 0.5222 -1.6667
H 1.6486 -0.7536 -0.3739
F -2.1181 1.7627 -2.5001
C -0.4931 -1.8508 2.6582
H -1.1502 -1.8883 3.5231
H -1.9917 -1.0091 1.5658
H -0.3347 2.0030 1.2900
SMILES: N#C[C@@]12NCSC[C@@H]1O[C@H]1CCN(C(F)(F)F)[C@H]12

30
C10H12F3N3OS
H -1.3741 3.5136 -1.6778
C -0.2803 -0.4523 0.4374
C 0.0131 0.7369 -0.4657
H -1.1496 2.2263 0.2817
H 0.6747 0.0740 -3.8388
C -1.0268 -0.0095 2.6879
H 0.3490 3.2511 -1.3482
N -0.9944 1.7660 -0.6080
H 1.7468 -1.0666 0.2506
F -1.1844 1.2922 2.4223
F -0.6951 -0.1492 3.9669
H 1.2154 -3.4127 0.7279
C 0.0474 -0.0932 -1.7891
C 0.4323 -2.6601 0.7187
N -0.0450 -0.5545 1.8617
H -0.5618 -2.4761 2.6711
N 2.3661 1.8051 0.0659
C 0.6580 0.6743 -2.9313
C -0.5939 2.7594 -1.6061
S -0.4524 2.0718 -3.2743
H 1.1585 -2.0747 2.7092
C 0.2505 -2.0099 2.1163
H -1.2823 -0.8007 0.1586
C 1.3460 1.3042 -0.1519
H -1.0010 -0.2869 -2.0272
C 0.7631 -1.4199 -0.0784
F -2.2510 -0.5687 2.5479
O 0.6970 -1.3393 -1.4907
H -0.4952 -3.1096 0.3670
H 1.6694 1.0089 -2.7036
SMILES: N#C[C@@]12NCSC[C@H]1O[C@@H]1CCN(C(F)(F)F)[C@H]12

16
C4H10SSi
C -1.0636 -0.3198 0.0346
H -1.7824 -1.0514 -0.3482
C 0.3451 -0.7332 -0.3231
H -2.9117 1.7196 -0.3229
C 1.4872 -0.3284 0.5689
H 1.2403 0.2248 1.4631
H 2.4289 -0.0610 0.1137
Si -1.5206 1.3563 -0.6518
H 0.8149 2.3950 -0.1858
H 0.5246 -2.1728 1.3481
H 0.5625 -0.7518 -1.3839
C 1.0563 -1.7688 0.4993
S -0.3532 2.9307 0.1931
H -1.1802 -0.3018 1.1215
H -1.3536 1.3288 -2.1194
H 1.7055 -2.4663 -0.0072
SMILES: S[SiH2]CC1CC1